**Electron affinities of radicals, computed (isolated molecules, 298.15 K, ±0.4 kcal/mol)**

| radical | anion | electron affinity (kcal/mol) |
| --- | --- | --- |
| CN=C(C)[NH] | CN=C(C)[NH-] | 45.4 |